Torsional energies (calculated, isolated molecules, the rest relaxed at each angle, atoms numbered as in the SMILES, hydrogens last, from a machine-learned potential, ±0.4 kJ/mol):

C=C=CCc1ccc(C#N)cc1

C2-C3-C4-C5 angle (degrees),torsional energy (kJ/mol)
0,0.0
60,7.8
120,0.5
180,9.4
240,0.5
300,7.8

CC(C)[C@@H](C)C#N

C1-C2-C4-C5 angle (degrees),torsional energy (kJ/mol)
0,22.0
60,1.2
120,16.0
180,0.0
240,27.6
300,2.8

N#Cc1ccc(/C=N/N)cc1

C5-C6-C7-N8 angle (degrees),torsional energy (kJ/mol)
0,0.0
60,16.7
120,16.7
180,0.0
240,16.7
300,16.7

NCP

H4-N1-C2-P3 angle (degrees),torsional energy (kJ/mol)
0,8.0
60,0.0
120,8.0
180,1.1
240,8.0
300,0.0

C[C@@](N)(C#N)c1ccccc1

C1-C2-C6-C7 angle (degrees),torsional energy (kJ/mol)
0,10.6
60,1.7
120,5.3
180,10.5
240,1.6
300,5.1